Distorted molecules, calculated positions (Å) and forces (eV/Å, ±0.009). Atoms in the order of the SMILES, hydrogens last

C=C[C@@H](N/C=C\C1CC1)[Si](C)(C)C:

Energy above the relaxed shape: 4.712 eV

34
positions, forces
C 0.837 0.190 2.699 2.577 -4.220 0.881
C -0.002 0.971 2.138 -0.782 2.514 3.124
C -0.310 1.247 0.811 0.330 -2.004 -4.753
N 0.523 0.479 -0.236 0.036 -4.131 0.526
C 1.897 0.687 -0.304 -1.669 5.782 2.370
C 2.899 -0.083 -0.596 -0.882 -1.859 -1.427
C 2.782 -1.435 -1.089 -1.005 -3.946 6.331
C 1.711 -1.882 -2.007 -1.631 4.572 -1.857
C 3.087 -1.974 -2.364 3.746 0.857 -2.919
Si -2.058 0.725 0.303 -1.087 1.364 0.933
C -2.595 1.320 -1.381 0.608 -4.605 -0.862
C -3.249 1.370 1.577 9.897 4.987 5.396
C -2.179 -1.052 0.460 -1.281 -4.000 0.662
H 0.944 0.010 3.777 -0.131 0.605 -0.563
H 1.338 -0.533 2.083 0.628 -0.314 -0.085
H -0.359 1.565 2.947 -1.435 1.224 -0.137
H -0.054 2.198 0.443 -0.214 1.881 0.273
H 0.481 -0.617 -0.170 -0.797 2.622 -0.043
H 2.098 1.815 0.037 0.000 -2.388 -0.942
H 3.785 0.358 -0.756 3.200 1.608 -0.032
H 2.915 -2.270 -0.160 -0.215 2.121 -2.348
H 1.066 -1.103 -2.516 1.069 -0.718 0.683
H 1.225 -2.739 -1.994 -2.132 -3.897 0.987
H 3.624 -2.890 -2.505 -0.156 -0.448 0.270
H 3.531 -1.191 -2.960 -0.228 -0.038 -0.726
H -3.594 0.954 -1.760 1.104 0.614 0.609
H -1.786 0.905 -2.061 -0.987 0.304 0.436
H -2.450 2.311 -1.410 -0.075 3.817 -0.299
H -4.123 1.252 1.295 -8.551 -1.647 -1.778
H -2.899 1.154 2.733 -1.441 -0.201 -2.936
H -3.143 2.599 1.678 -0.165 -2.717 -0.637
H -3.241 -1.544 0.294 1.709 1.405 0.668
H -1.681 -1.524 -0.361 0.722 -0.308 -0.778
H -1.723 -1.590 1.368 -0.763 1.166 -1.029

CC(C)CC(=O)/C=C/c1ccco1:

Energy above the relaxed shape: 6.956 eV

27
positions, forces
C 1.976 1.177 -2.487 0.208 4.644 -6.268
C 1.348 2.314 -1.831 -0.831 -3.854 6.604
C 2.122 3.483 -1.342 4.501 -2.585 -5.124
C 0.758 1.440 -0.511 3.479 8.822 2.134
C -0.324 0.598 -0.645 1.809 -2.626 7.050
O -0.956 0.542 -1.572 -6.099 -0.312 -8.604
C -0.531 -0.355 0.483 1.564 0.159 3.538
C -1.495 -1.248 0.703 -2.047 2.001 -9.089
C -1.781 -2.295 1.494 -0.309 1.250 -1.146
C -2.840 -3.182 1.467 2.389 0.486 2.093
C -2.638 -3.853 2.683 1.407 0.185 1.266
C -1.498 -3.211 3.201 -1.733 -7.922 10.632
O -0.936 -2.307 2.602 -0.234 2.258 -3.752
H 2.092 1.815 -3.591 1.232 -2.099 2.023
H 1.307 0.486 -2.894 -0.985 -1.527 0.417
H 2.858 0.882 -2.050 1.928 -0.953 0.523
H 0.477 2.548 -2.254 -3.223 1.329 -2.187
H 3.102 3.125 -0.922 -0.970 0.492 0.111
H 1.678 4.196 -0.799 -1.837 2.299 2.005
H 2.464 3.906 -2.384 -0.365 0.061 1.926
H 1.567 1.018 0.039 0.736 -0.455 0.305
H 0.525 2.522 0.265 -0.056 -3.444 -1.617
H 0.165 -0.268 1.348 -0.093 0.229 -0.740
H -2.150 -1.311 -0.427 1.263 0.195 3.323
H -3.630 -3.310 0.802 -0.737 0.164 -1.228
H -3.174 -4.679 3.152 0.299 0.485 -0.189
H -1.045 -3.470 4.419 -1.292 0.721 -4.008